## Effects of one substituent (computed, isolated molecules, 298.15 K, ±2 kJ/mol)

### Bond dissociation enthalpy

| substituent | molecule | product | bond dissociation enthalpy (kJ/mol) |
| --- | --- | --- | --- |
| tert-butyl | CC(C)(C)c1ccc(S)cc1 | CC(C)(C)c1[c]cc(S)cc1 + [H] | 466 |
| methyl | Cc1ccc(S)cc1 | Cc1[c]cc(S)cc1 + [H] | 470 |
| aminomethyl | NCc1ccc(S)cc1 | NCc1[c]cc(S)cc1 + [H] | 472 |
| acetoxy | CC(=O)Oc1ccc(S)cc1 | CC(=O)Oc1[c]cc(S)cc1 + [H] | 475 |
| ethynyl | C#Cc1ccc(S)cc1 | C#Cc1[c]cc(S)cc1 + [H] | 477 |
| bromo | Sc1ccc(Br)cc1 | Sc1c[c]c(Br)cc1 + [H] | 477 |
| nitrooxy | O=[N+]([O-])Oc1ccc(S)cc1 | O=[N+]([O-])Oc1[c]cc(S)cc1 + [H] | 481 |
| nitro | O=[N+]([O-])c1ccc(S)cc1 | O=[N+]([O-])c1[c]cc(S)cc1 + [H] | 484 |

| substituent | molecule | product | bond dissociation enthalpy (kJ/mol) |
| --- | --- | --- | --- |
| nitro | C=C(C)C(O)C(=O)C[N+](=O)[O-] | C=C(C)C(O)[C]=O + [CH2][N+](=O)[O-] | 344 |
| cyclopropyl | C=C(C)C(O)C(=O)CC1CC1 | C=C(C)C(O)[C]=O + [CH2]C1CC1 | 355 |
| dihydroxyboryl | C=C(C)C(O)C(=O)CB(O)O | C=C(C)C(O)[C]=O + [CH2]B(O)O | 356 |
| methyl | C=C(C)C(O)C(=O)CC | C=C(C)C(O)[C]=O + [CH2]C | 366 |
| fluoromethyl | C=C(C)C(O)C(=O)CCF | C=C(C)C(O)[C]=O + [CH2]CF | 367 |
| ethyl | C=C(C)C(O)C(=O)CCC | C=C(C)C(O)[C]=O + [CH2]CC | 368 |
| H | C=C(C)C(O)C(C)=O | C=C(C)C(O)[C]=O + [CH3] | 370 |
| carboxymethyl | C=C(C)C(O)C(=O)CCC(=O)O | C=C(C)C(O)[C]=O + [CH2]CC(=O)O | 373 |

### Hydrolysis of the C(=O)-N bond with O

| substituent | molecule | product | reaction enthalpy (kJ/mol) |
| --- | --- | --- | --- |
| fluoro | O=C(NCF)c1cccc([N+](=O)[O-])c1 | NCF + O=C(O)c1cccc([N+](=O)[O-])c1 | 0 |
| acetoxy | CC(=O)OCNC(=O)c1cccc([N+](=O)[O-])c1 | CC(=O)OCN + O=C(O)c1cccc([N+](=O)[O-])c1 | 19 |
| mercapto | O=C(NCS)c1cccc([N+](=O)[O-])c1 | NCS + O=C(O)c1cccc([N+](=O)[O-])c1 | 22 |
| carboxy | O=C(O)CNC(=O)c1cccc([N+](=O)[O-])c1 | NCC(=O)O + O=C(O)c1cccc([N+](=O)[O-])c1 | 23 |
| hydroxy | O=C(NCO)c1cccc([N+](=O)[O-])c1 | NCO + O=C(O)c1cccc([N+](=O)[O-])c1 | 24 |
| formyl | O=CCNC(=O)c1cccc([N+](=O)[O-])c1 | NCC=O + O=C(O)c1cccc([N+](=O)[O-])c1 | 26 |
| dimethylamino | CN(C)CNC(=O)c1cccc([N+](=O)[O-])c1 | CN(C)CN + O=C(O)c1cccc([N+](=O)[O-])c1 | 26 |
| isopropyl | CC(C)CNC(=O)c1cccc([N+](=O)[O-])c1 | CC(C)CN + O=C(O)c1cccc([N+](=O)[O-])c1 | 31 |